Computed enthalpies of isomers (gas phase, 298.15 K):

C9H15ClN2O4 (±0.011 eV):

{"isomer": "COCC(=O)N[C@@]1(Cl)OCC[C@H]1NC(C)=O", "delta_h_relative_to_the_lowest_isomer_listed_ev": 0.070}
{"isomer": "COCC(=O)N[C@@]1(Cl)OCC[C@@H]1NC(C)=O", "delta_h_relative_to_the_lowest_isomer_listed_ev": 0.000}

C10H15BrF2N8Si (±0.014 eV):

{"isomer": "C[Si](C)(CBr)/C(=C(\\NN)c1nncn1C(F)F)c1cn[nH]n1", "delta_h_relative_to_the_lowest_isomer_listed_ev": 0.170}
{"isomer": "C[Si](C)(CBr)/C(=C(/NN)c1nncn1C(F)F)c1cn[nH]n1", "delta_h_relative_to_the_lowest_isomer_listed_ev": 0.000}

C13H15N (±0.01 eV):

{"isomer": "C=C(/C=C\\C1CC1)c1ccc(N)cc1", "delta_h_relative_to_the_lowest_isomer_listed_ev": 0.091}
{"isomer": "C=C(/C=C/C1CC1)c1ccc(N)cc1", "delta_h_relative_to_the_lowest_isomer_listed_ev": 0.000}

C6H8F3NO4 (±0.03 eV):

{"isomer": "NCCC(=O)OC(=O)COC(F)(F)F", "delta_h_relative_to_the_lowest_isomer_listed_ev": 0.591}
{"isomer": "COC(=O)CNC(=O)OCC(F)(F)F", "delta_h_relative_to_the_lowest_isomer_listed_ev": 0.000}